# Deprotonation enthalpies, calculated (isolated molecules, 298.15 K, from a machine-learned potential, ±2 kJ/mol)

## O=[N+]([O-])C1CCc2[nH]ccc2C1

ion formed: atom, deprotonation enthalpy (kJ/mol)
- O=[N+]([O-])C1CCc2[n-]ccc2C1: N, 1457
- O=[N+]([O-])[C-]1CCc2[nH]ccc2C1: C, 1489

## O=[N+]([O-])C1CNCO1

- O=[N+]([O-])[C-]1CNCO1: C, 1513

## O=[N+]([O-])C1NCCCS1

- O=[N+]([O-])[C-]1NCCCS1: C, 1462

## O=[N+]([O-])C1NCCO1

- O=[N+]([O-])[C-]1NCCO1: C, 1526

## O=[N+]([O-])C1SC1C=NO

- O=[N+]([O-])[C-]1SC1C=NO: C, 1466

## O=[N+]([O-])C1SCC1O

- O=[N+]([O-])[C-]1SCC1O: C, 1437
- O=[N+]([O-])C1SCC1[O-]: O, 1460